**Calculated conformers of C#CC[C@H](C=C)S/C=C/F (gas phase, atoms numbered as in the SMILES, hydrogens last, ±0.1 kcal/mol)**

conformer	shape	ΔE (kcal/mol)
1	C2-C3-C4-C5 -63°; C3-C4-C5-C6 131°; C3-C4-S7-C8 -175°; C4-S7-C8-C9 121°	0.00
2	C2-C3-C4-C5 -65°; C3-C4-C5-C6 -11°; C3-C4-S7-C8 67°; C4-S7-C8-C9 -122°	0.15
3	C2-C3-C4-C5 -174°; C3-C4-C5-C6 127°; C3-C4-S7-C8 -178°; C4-S7-C8-C9 120°	0.44
4	C2-C3-C4-C5 -65°; C3-C4-C5-C6 118°; C3-C4-S7-C8 61°; C4-S7-C8-C9 112°	1.38
5	C2-C3-C4-C5 58°; C3-C4-C5-C6 123°; C3-C4-S7-C8 81°; C4-S7-C8-C9 112°	1.65